Molecules relaxed and distorted: computed positions (Å); atoms in the order of the SMILES, hydrogens last

C=C=CCCO

Relaxed:
Positions:
C1 1.12 0.95 2.60
C2 0.60 0.22 1.65
C3 0.10 -0.50 0.68
C4 0.47 -0.33 -0.77
C5 -0.73 0.02 -1.62
O6 -1.65 -1.07 -1.55
H7 0.67 1.88 2.91
H8 2.02 0.63 3.12
H9 -0.64 -1.26 0.92
H10 0.89 -1.26 -1.14
H11 1.22 0.45 -0.87
H12 -1.19 0.94 -1.26
H13 -0.41 0.17 -2.66
H14 -2.45 -0.82 -2.01

0.45 eV higher:
Positions:
C1 1.11 0.95 2.60
C2 0.60 0.22 1.66
C3 0.14 -0.47 0.72
C4 0.48 -0.28 -0.80
C5 -0.71 -0.01 -1.62
O6 -1.67 -1.09 -1.57
H7 0.63 1.88 2.90
H8 2.04 0.64 3.15
H9 -0.62 -1.26 0.91
H10 0.89 -1.24 -1.14
H11 1.21 0.42 -0.85
H12 -1.18 0.95 -1.25
H13 -0.41 0.15 -2.65
H14 -2.45 -0.84 -2.02

C=CC/C(O)=C/C(=O)CN

Relaxed:
Positions:
C1 1.51 1.57 -2.89
C2 1.71 0.57 -2.04
C3 2.14 0.75 -0.62
C4 1.17 0.24 0.40
O5 1.68 0.24 1.63
C6 -0.10 -0.16 0.14
C7 -0.97 -0.61 1.20
O8 -0.60 -0.65 2.38
C9 -2.36 -1.08 0.83
N10 -3.24 -1.39 1.93
H11 1.64 2.60 -2.58
H12 1.21 1.40 -3.91
H13 1.57 -0.45 -2.38
H14 2.32 1.80 -0.41
H15 3.09 0.23 -0.44
H16 0.96 -0.09 2.22
H17 -0.47 -0.13 -0.88
H18 -2.24 -1.97 0.20
H19 -2.82 -0.32 0.19
H20 -2.77 -2.01 2.57
H21 -3.42 -0.54 2.47

6.58 eV higher:
Positions:
C1 1.52 1.64 -2.80
C2 1.72 0.58 -1.98
C3 2.17 0.84 -0.55
C4 1.24 0.27 0.33
O5 1.66 0.23 1.58
C6 -0.15 -0.12 0.13
C7 -0.94 -0.41 1.10
O8 -0.50 -0.67 2.46
C9 -2.45 -1.19 0.89
N10 -3.20 -1.30 1.89
H11 1.61 2.67 -2.56
H12 1.28 1.31 -4.02
H13 1.53 -0.45 -2.41
H14 2.28 1.79 -0.41
H15 3.02 0.36 -0.38
H16 0.94 -0.11 2.27
H17 -0.40 -0.12 -0.95
H18 -2.17 -1.88 0.22
H19 -2.80 -0.49 0.30
H20 -2.70 -2.10 2.71
H21 -3.53 -0.69 2.39

Clc1ccc([C@@H]2O[C@H]2c2ccc(Cl)cc2)cc1

1.53 eV higher:
Positions:
Cl1 2.55 -1.75 5.52
C2 1.83 -0.99 4.05
C3 2.74 -0.63 3.05
C4 2.11 -0.03 1.90
C5 0.79 0.13 1.85
C6 0.17 0.64 0.51
O7 -1.13 1.19 0.69
C8 -0.90 -0.01 -0.11
C9 -1.04 0.24 -1.65
C10 -1.09 1.41 -2.25
C11 -1.19 1.62 -3.62
C12 -1.31 0.47 -4.35
Cl13 -1.48 0.65 -6.12
C14 -1.28 -0.81 -3.81
C15 -1.16 -0.97 -2.47
C16 -0.10 -0.30 2.83
C17 0.52 -0.91 4.02
H18 3.80 -0.70 3.22
H19 2.79 0.40 1.18
H20 0.80 1.34 -0.02
H21 -1.26 -0.93 0.37
H22 -0.99 2.30 -1.59
H23 -1.19 2.53 -4.13
H24 -1.38 -1.72 -4.45
H25 -1.24 -1.93 -1.96
H26 -1.16 -0.27 2.74
H27 -0.11 -1.19 4.80

Relaxed:
Positions:
Cl1 2.57 -1.75 5.47
C2 1.87 -1.02 4.06
C3 2.70 -0.58 3.04
C4 2.14 0.01 1.92
C5 0.75 0.14 1.80
C6 0.17 0.72 0.57
O7 -1.18 1.19 0.65
C8 -0.92 0.04 -0.16
C9 -1.08 0.19 -1.63
C10 -1.08 1.45 -2.22
C11 -1.19 1.57 -3.60
C12 -1.29 0.43 -4.38
Cl13 -1.43 0.58 -6.10
C14 -1.31 -0.83 -3.81
C15 -1.20 -0.95 -2.43
C16 -0.06 -0.30 2.85
C17 0.49 -0.88 3.98
H18 3.78 -0.68 3.13
H19 2.78 0.36 1.12
H20 0.83 1.35 -0.02
H21 -1.28 -0.89 0.26
H22 -1.01 2.33 -1.60
H23 -1.19 2.55 -4.07
H24 -1.40 -1.71 -4.43
H25 -1.22 -1.93 -1.97
H26 -1.13 -0.17 2.77
H27 -0.13 -1.22 4.79

CS(=O)(=O)[C@@H]1CCC=C[C@@H]1CC#N

Relaxed:
Positions:
C1 0.66 2.62 1.83
S2 1.16 0.98 1.39
O3 0.85 0.12 2.50
O4 2.50 1.06 0.89
C5 0.09 0.56 0.02
C6 -1.33 0.25 0.47
C7 -2.23 0.15 -0.76
C8 -1.59 -0.66 -1.85
C9 -0.30 -0.99 -1.86
C10 0.69 -0.59 -0.81
C11 1.12 -1.81 0.04
C12 1.61 -2.88 -0.82
N13 1.99 -3.71 -1.53
H14 0.82 3.28 0.99
H15 1.30 2.90 2.67
H16 -0.38 2.62 2.14
H17 0.10 1.45 -0.61
H18 -1.70 1.02 1.15
H19 -1.34 -0.68 1.03
H20 -3.19 -0.30 -0.48
H21 -2.47 1.15 -1.14
H22 -2.23 -0.99 -2.66
H23 0.08 -1.60 -2.67
H24 1.59 -0.21 -1.30
H25 0.29 -2.19 0.63
H26 1.92 -1.53 0.73

1.83 eV higher:
Positions:
C1 0.68 2.61 1.80
S2 1.18 0.87 1.38
O3 0.89 0.11 2.48
O4 2.51 1.07 0.91
C5 0.09 0.51 0.03
C6 -1.41 0.22 0.46
C7 -2.23 0.14 -0.79
C8 -1.58 -0.68 -1.77
C9 -0.35 -1.03 -1.88
C10 0.67 -0.58 -0.77
C11 1.06 -1.74 0.08
C12 1.63 -2.95 -0.86
N13 2.06 -3.69 -1.57
H14 0.81 3.27 0.97
H15 1.28 2.94 2.67
H16 -0.35 2.56 2.17
H17 0.10 1.44 -0.61
H18 -1.64 0.97 1.20
H19 -1.31 -0.71 1.00
H20 -3.16 -0.36 -0.54
H21 -2.49 1.11 -1.04
H22 -2.26 -1.06 -2.71
H23 0.08 -1.62 -2.72
H24 1.58 -0.14 -1.24
H25 0.25 -2.21 0.62
H26 1.87 -1.57 0.77